Calculated isomers (isolated molecules, 298.15 K)

**C16H29N3O3 (±0.3 kcal/mol)**

isomer: enthalpy above the lowest of these (kcal/mol)
NN[C@H]1CC[C@H](OC[C@H]2NCC[C@@H]2O[C@]23CCO[C@H]2CC3)C1: 0.0
NN[C@H]1CC[C@H](OC[C@H]2NCC[C@@H]2O[C@]23CCO[C@@H]2CC3)C1: 30.2
NN[C@H]1CC[C@H](OC[C@@H]2NCC[C@H]2O[C@]23CCO[C@@H]2CC3)C1: 32.2

**C12H23N3O (±0.3 kcal/mol)**

CN[C@H]1CC[C@H]1CN[C@H]1C[C@@H]2OC[C@@H]2CN1: 0.0
CN[C@H]1CC[C@H]1CN[C@H]1C[C@H]2OC[C@H]2CN1: 1.3
CN[C@H]1CC[C@H]1CN[C@H]1C[C@H]2OC[C@@H]2CN1: 11.7

**C6H14N2O (±0.19 kcal/mol)**

NC[C@H]1CCC[C@@H](O)N1: 0.0
NC[C@H]1CCC[C@H](O)N1: 1.6

**C12H14O3 (±0.2 kcal/mol)**

O=C(/C=C(\O)CO)CCc1ccccc1: 0.0
O=C(/C=C(/O)CO)CCc1ccccc1: 6.3

**C8H12O2S (±0.2 kcal/mol)**

COC(=O)[C@H]1C[C@H]2CCS[C@H]21: 0.0
COC(=O)[C@H]1C[C@@H]2CCS[C@@H]21: 1.4
COC(=O)[C@H]1C[C@H]2CCS[C@@H]21: 20.4
COC(=O)[C@H]1C[C@@H]2CCS[C@H]21: 21.2

**C5H7F (±0.16 kcal/mol)**

C=C(C)/C=C/F: 0.0
C=C(C)/C=C\F: 0.9

**C10H11N3O4 (±0.3 kcal/mol)**

NC/C=N/OC(=O)Cc1ccc([N+](=O)[O-])cc1: 0.0
NC/C=N\OC(=O)Cc1ccc([N+](=O)[O-])cc1: 0.7

**C4H6O2 (±0.16 kcal/mol)**

O=CC/C=C\O: 0.0
O=CC/C=C/O: 2.6